Calculated enthalpies of homolysis (gas phase, 298.15 K, some bonds left out, machine-learned potential, ±2 kJ/mol)

CC(=O)c1cc(F)n[nH]1:

| bond | radicals formed | enthalpy of homolysis (kJ/mol) |
| --- | --- | --- |
| C-C | methyl radical ([CH3]) + O=[C]c1cc(F)n[nH]1 | 371 |
| C-C | acetyl radical (C[C]=O) + Fc1c[c][nH]n1 | 446 |
| C-F | CC(=O)c1c[c]n[nH]1 + fluorine atom ([F]) | 542 |
| C-H | [CH2]C(=O)c1cc(F)n[nH]1 + hydrogen atom ([H]) | 403 |
| C-H | CC(=O)c1[c]c(F)n[nH]1 + hydrogen atom ([H]) | 511 |
| N-H | CC(=O)C1=CC(F)=N[N]1 + hydrogen atom ([H]) | 449 |

Cc1nnc(O)c(OCN)c1Cl:

| bond | radicals formed | enthalpy of homolysis (kJ/mol) |
| --- | --- | --- |
| C-C | methyl radical ([CH3]) + NCOc1c(Cl)[c]nnc1O | 437 |
| C-O | Cc1nn[c]c(OCN)c1Cl + hydroxyl radical ([OH]) | 459 |
| C-O | Cc1nnc(O)[c]c1Cl + NC[O] | 423 |
| C-O | Cc1nnc(O)c([O])c1Cl + [CH2]N | 272 |
| C-N | [CH2]Oc1c(O)nnc(C)c1Cl + amino radical ([NH2]) | 387 |
| C-Cl | Cc1[c]c(OCN)c(O)nn1 + chlorine atom ([Cl]) | 388 |
| C-H | [CH2]c1nnc(O)c(OCN)c1Cl + hydrogen atom ([H]) | 387 |
| O-H | Cc1nnc([O])c(OCN)c1Cl + hydrogen atom ([H]) | 382 |
| C-H | Cc1nnc(O)c(O[CH]N)c1Cl + hydrogen atom ([H]) | 409 |
| N-H | Cc1nnc(O)c(OC[NH])c1Cl + hydrogen atom ([H]) | 435 |

Cc1ccc(-c2c[nH]c(=O)nc2N)cc1:

| bond | radicals formed | enthalpy of homolysis (kJ/mol) |
| --- | --- | --- |
| C-C | methyl radical ([CH3]) + Nc1nc(=O)[nH]cc1-c1cc[c]cc1 | 434 |
| C-C | Cc1cc[c]cc1 + Nc1[c]c[nH]c(=O)n1 | 510 |
| C-N | Cc1ccc(-c2[c]nc(=O)[nH]c2)cc1 + amino radical ([NH2]) | 446 |
| C-H | [CH2]c1ccc(-c2c[nH]c(=O)nc2N)cc1 + hydrogen atom ([H]) | 374 |
| C-H | Cc1[c]cc(-c2c[nH]c(=O)nc2N)cc1 + hydrogen atom ([H]) | 471 |
| C-H | Cc1c[c]c(-c2c[nH]c(=O)nc2N)cc1 + hydrogen atom ([H]) | 470 |
| C-H | Cc1ccc(-c2[c][nH]c(=O)nc2N)cc1 + hydrogen atom ([H]) | 471 |
| N-H | Cc1ccc(C2=C[N]C(=O)N=C2N)cc1 + hydrogen atom ([H]) | 414 |
| N-H | Cc1ccc(-c2c[nH]c(=O)nc2[NH])cc1 + hydrogen atom ([H]) | 449 |

CC(=O)CCC(=O)OO:

| bond | radicals formed | enthalpy of homolysis (kJ/mol) |
| --- | --- | --- |
| C-C | methyl radical ([CH3]) + O=[C]CCC(=O)OO | 362 |
| C-C | acetyl radical (C[C]=O) + [CH2]CC(=O)OO | 356 |
| C-C | [CH2]C(C)=O + [CH2]C(=O)OO | 343 |
| C-O | CC(=O)CC[C]=O + [O]O | 348 |
| O-O | CC(=O)CCC([O])=O + hydroxyl radical ([OH]) | 194 |
| C-H | [CH2]C(=O)CCC(=O)OO + hydrogen atom ([H]) | 404 |
| C-H | CC(=O)[CH]CC(=O)OO + hydrogen atom ([H]) | 395 |
| C-H | CC(=O)C[CH]C(=O)OO + hydrogen atom ([H]) | 400 |
| O-H | CC(=O)CCC(=O)O[O] + hydrogen atom ([H]) | 404 |

C=Cc1cccc(OC(F)(F)F)c1:

| bond | radicals formed | enthalpy of homolysis (kJ/mol) |
| --- | --- | --- |
| C-C | vinyl radical ([CH]=C) + FC(F)(F)Oc1c[c]ccc1 | 486 |
| C-O | C=Cc1c[c]ccc1 + [O]C(F)(F)F | 461 |
| C-O | C=Cc1cccc([O])c1 + F[C](F)F | 343 |
| C-F | C=Cc1cccc(O[C](F)F)c1 + fluorine atom ([F]) | 531 |
| C-H | [CH]=Cc1cccc(OC(F)(F)F)c1 + hydrogen atom ([H]) | 465 |
| C-H | C=[C]c1cccc(OC(F)(F)F)c1 + hydrogen atom ([H]) | 433 |
| C-H | C=Cc1[c]ccc(OC(F)(F)F)c1 + hydrogen atom ([H]) | 477 |
| C-H | C=Cc1c[c]cc(OC(F)(F)F)c1 + hydrogen atom ([H]) | 474 |
| C-H | C=Cc1cc[c]c(OC(F)(F)F)c1 + hydrogen atom ([H]) | 478 |
| C-H | C=Cc1[c]c(OC(F)(F)F)ccc1 + hydrogen atom ([H]) | 474 |

CC(=O)C#CCCC(=O)Sc1n[nH]nc1C#N:

| bond | radicals formed | enthalpy of homolysis (kJ/mol) |
| --- | --- | --- |
| C-C | methyl radical ([CH3]) + N#Cc1n[nH]nc1SC(=O)CCC#C[C]=O | 356 |
| C-C | acetyl radical (C[C]=O) + [C]#CCCC(=O)Sc1n[nH]nc1C#N | 489 |
| C-C | [C]#CC(C)=O + [CH2]CC(=O)Sc1n[nH]nc1C#N | 526 |
| C-C | [CH2]C#CC(C)=O + [CH2]C(=O)Sc1n[nH]nc1C#N | 309 |
| C-C | [CH2]CC#CC(C)=O + N#Cc1n[nH]nc1S[C]=O | 357 |
| C-S | CC(=O)C#CCC[C]=O + N#Cc1n[nH]nc1[S] | 294 |
| C-S | CC(=O)C#CCCC(=O)[S] + N#Cc1[c]n[nH]n1 | 404 |
| C-C | CC(=O)C#CCCC(=O)Sc1[c]n[nH]n1 + [C]#N | 581 |
| C-H | [CH2]C(=O)C#CCCC(=O)Sc1n[nH]nc1C#N + hydrogen atom ([H]) | 399 |
| C-H | CC(=O)C#C[CH]CC(=O)Sc1n[nH]nc1C#N + hydrogen atom ([H]) | 372 |
| C-H | CC(=O)C#CC[CH]C(=O)Sc1n[nH]nc1C#N + hydrogen atom ([H]) | 396 |
| N-H | CC(=O)C#CCCC(=O)SC1=N[N]N=C1C#N + hydrogen atom ([H]) | 457 |

CC(O)(C#N)CN:

| bond | radicals formed | enthalpy of homolysis (kJ/mol) |
| --- | --- | --- |
| C-C | methyl radical ([CH3]) + N#C[C](O)CN | 333 |
| C-O | C[C](C#N)CN + hydroxyl radical ([OH]) | 372 |
| C-C | C[C](O)CN + [C]#N | 474 |
| C-C | C[C](O)C#N + [CH2]N | 310 |
| C-N | [CH2]C(C)(O)C#N + amino radical ([NH2]) | 383 |
| C-H | [CH2]C(O)(C#N)CN + hydrogen atom ([H]) | 436 |
| O-H | CC([O])(C#N)CN + hydrogen atom ([H]) | 457 |
| C-H | CC(O)(C#N)[CH]N + hydrogen atom ([H]) | 395 |
| N-H | CC(O)(C#N)C[NH] + hydrogen atom ([H]) | 428 |